## Proton affinities (computed, isolated molecules, 298.15 K, ±2 kJ/mol)

### O=[N+]([O-])CC=CCS

| ion formed | atom | proton affinity (kJ/mol) |
| --- | --- | --- |
| O=[N+]([O-])CC=CC[SH2+] | S | 802 |

### O=[N+]([O-])NCC=CCC(F)(F)F

| ion formed | atom | proton affinity (kJ/mol) |
| --- | --- | --- |
| O=[N+]([O-])[NH2+]CC=CCC(F)(F)F | N | 791 |

### O=[N+]([O-])NCC=CCF

| ion formed | atom | proton affinity (kJ/mol) |
| --- | --- | --- |
| O=[N+]([O-])[NH2+]CC=CCF | N | 809 |

### O=[N+]([O-])NCC=CCc1ccccc1

| ion formed | atom | proton affinity (kJ/mol) |
| --- | --- | --- |
| O=[N+]([O-])[NH2+]CC=CCc1ccccc1 | N | 838 |

### OCCC=CCC1CC1

| ion formed | atom | proton affinity (kJ/mol) |
| --- | --- | --- |
| [OH2+]CCC=CCC1CC1 | O | 821 |

### OCCC=CCCO

| ion formed | atom | proton affinity (kJ/mol) |
| --- | --- | --- |
| OCCC=CCC[OH2+] | O | 875 |